**Geometry and vibrations, calculated (isolated molecules, Å, at the energy minimum)**

C=C[C@@](N)(SC)[C@@H]1COC[C@@H]([P@](CC(=O)OC)C[C@@H](F)CO)[C@@H]1O, C15H27FNO5PS:

51
C=C[C@@](N)(SC)[C@@H]1COC[C@@H]([P@](CC(=O)OC)C[C@@H](F)CO)[C@@H]1O
H -2.136 1.233 -1.158
C 2.929 -0.134 0.380
H 2.087 2.003 2.492
H -2.360 0.389 0.785
H -2.808 -1.142 1.212
H -0.529 -3.792 -0.314
O 1.304 2.734 0.257
O 4.229 2.550 0.579
O -1.295 -2.897 1.374
S -3.827 -1.997 -1.454
H -2.198 1.209 -3.578
C 0.469 2.105 1.103
O -0.731 2.107 0.973
H -0.016 4.128 -0.529
C -2.317 0.302 -1.686
H 2.899 -1.097 -0.135
C 4.650 1.472 1.380
H -0.079 0.084 -1.869
C -2.488 -0.910 -0.789
C 0.672 3.359 -0.870
H 3.268 2.551 0.507
H 0.756 -3.085 1.486
C -1.215 -1.819 -0.828
H 4.688 -0.651 1.514
C -1.345 -3.118 -0.024
H 2.594 0.617 -0.330
H -1.101 -2.114 -1.878
H -0.053 -2.291 2.845
C -5.193 -0.832 -1.464
H 5.727 1.577 1.494
C -0.039 -2.377 1.761
H 4.209 1.507 2.384
H -5.079 -0.096 -2.256
H 1.479 3.791 -1.451
H 0.557 1.326 3.056
H -0.559 -0.337 1.448
H 0.894 -1.889 -0.711
P 1.799 -0.319 1.829
C -2.348 0.296 -3.019
F 5.160 -0.061 -0.343
C 4.368 0.105 0.792
C 1.219 1.415 2.197
O 0.372 0.076 -1.020
N -2.905 -0.420 0.511
H -5.244 -0.341 -0.495
H -2.289 -3.616 -0.222
H -6.095 -1.415 -1.632
H -2.556 -0.610 -3.573
H 0.134 2.612 -1.445
C 0.223 -1.018 1.114
C 0.118 -1.173 -0.401

Vibrational wavenumbers, cm⁻¹: 30, 35, 46, 47, 74, 82, 86, 94, 104, 120, 129, 134, 150, 154, 158, 166, 178, 192, 198, 207, 231, 246, 255, 270, 281, 283, 300, 308, 334, 349, 354, 376, 391, 403, 427, 434, 438, 450, 478, 496, 498, 528, 570, 572, 641, 647, 652, 708, 718, 747, 761, 786, 808, 816, 838, 868, 882, 895, 911, 920, 934, 939, 949, 951, 960, 984, 999, 1030, 1041, 1049, 1066, 1070, 1077, 1086, 1095, 1127, 1145, 1148, 1164, 1167, 1171, 1182, 1183, 1219, 1232, 1238, 1241, 1246, 1268, 1290, 1303, 1307, 1331, 1332, 1338, 1346, 1352, 1357, 1372, 1385, 1392, 1398, 1409, 1420, 1441, 1443, 1448, 1460, 1466, 1467, 1477, 1495, 1496, 1499, 1501, 1505, 1508, 1671, 1680, 1778, 2950, 2972, 2984, 2994, 3014, 3046, 3049, 3056, 3072, 3076, 3101, 3109, 3115, 3136, 3137, 3138, 3140, 3145, 3150, 3153, 3160, 3184, 3234, 3488, 3588, 3770, 3786
Zero-point energy: 266.8 kcal/mol
Entropy at 298.15 K (vibrations below 60 cm^-1 counted as 60): 736.6 J/(mol K)
Rotational constants (GHz): 0.371, 0.129, 0.115

C=C[C@@](N)(SC)[C@@H]1COC[C@@H]([P@](CC(=O)OC)C[C@H](F)CO)[C@@H]1O, C15H27FNO5PS:

51
C=C[C@@](N)(SC)[C@@H]1COC[C@@H]([P@](CC(=O)OC)C[C@H](F)CO)[C@@H]1O
O 1.690 1.320 1.135
H -3.541 3.963 -3.008
H -1.852 0.702 0.783
H 1.468 -0.834 -2.213
H -2.217 3.864 -4.203
C 0.761 -2.042 2.584
C 2.084 -1.669 1.950
O -4.303 1.014 1.969
H -4.839 1.630 0.048
H -0.717 -0.359 -3.573
C 3.052 -0.803 -0.280
H 1.590 0.881 -2.654
O -2.554 2.206 -3.000
F -4.119 -0.426 -1.328
H 0.266 1.607 -0.868
P -1.072 -0.422 -1.187
C 0.470 0.534 -0.825
O 2.852 0.288 -1.178
O -0.348 2.210 -3.408
H -3.662 1.727 1.962
C -2.526 3.626 -3.189
H 4.834 -2.828 0.424
C -1.444 0.127 -2.925
H 3.326 -1.695 -0.850
H 0.759 -0.683 4.199
C 0.245 -1.476 3.672
H 2.578 0.169 2.661
H -2.441 -0.243 -3.155
H -3.487 -1.069 0.468
N 2.923 -0.782 2.717
H 3.884 -0.517 0.358
H 5.213 -3.762 1.883
H -0.710 -1.796 4.063
C -2.284 0.580 -0.213
C 0.963 0.218 0.598
H 0.211 -2.829 2.075
H 0.124 0.081 1.279
H 2.964 -1.083 3.682
C 4.632 -2.933 1.486
C -3.614 -0.122 -0.060
C 1.589 0.186 -1.820
H 1.175 -1.812 0.041
C -1.361 1.605 -3.151
H -5.600 0.163 0.675
H 2.376 1.523 0.487
H 4.893 -2.020 2.016
H -2.429 1.571 -0.648
C 1.794 -1.072 0.557
C -4.668 0.722 0.633
H -1.834 4.089 -2.490
S 2.903 -3.327 1.820

Vibrational wavenumbers, cm⁻¹: 15, 26, 30, 34, 41, 54, 65, 89, 96, 110, 115, 117, 139, 144, 149, 162, 170, 180, 198, 205, 217, 221, 263, 273, 276, 282, 300, 302, 312, 320, 349, 353, 360, 396, 423, 425, 431, 438, 461, 498, 528, 534, 581, 584, 602, 626, 711, 719, 739, 750, 771, 791, 810, 819, 845, 854, 873, 895, 913, 921, 940, 942, 965, 972, 988, 1003, 1010, 1020, 1025, 1039, 1052, 1069, 1081, 1084, 1088, 1104, 1120, 1138, 1142, 1156, 1166, 1185, 1213, 1216, 1229, 1237, 1241, 1258, 1273, 1280, 1287, 1306, 1309, 1323, 1330, 1337, 1340, 1347, 1355, 1377, 1388, 1405, 1407, 1418, 1421, 1445, 1446, 1454, 1454, 1479, 1480, 1496, 1497, 1509, 1514, 1515, 1526, 1637, 1684, 1775, 2967, 3025, 3032, 3037, 3042, 3048, 3050, 3065, 3071, 3082, 3083, 3098, 3121, 3130, 3137, 3144, 3146, 3148, 3150, 3150, 3152, 3179, 3240, 3482, 3587, 3758, 3851
Zero-point energy: 266.4 kcal/mol
Entropy at 298.15 K (vibrations below 60 cm^-1 counted as 60): 754.7 J/(mol K)
Rotational constants (GHz): 0.303, 0.124, 0.101